**Enthalpies of isomers, computed (isolated molecules, 298.15 K)**

C7H14O3 (±0.2 kcal/mol)

isomer                    relative enthalpy (kcal/mol)
OC[C@@H]1CCC[C@@H](CO)O1  2.7
OC[C@@H]1CCC[C@H](CO)O1   0.0

C16H26F3N3O (±0.3 kcal/mol)

isomer                                                     relative enthalpy (kcal/mol)
NC[C@@H]1CN(C(F)F)[C@@H](C[C@@H](N)O)C[C@@]1(F)C#CC1CCCC1  0.5
NC[C@@H]1CN(C(F)F)[C@@H](C[C@H](N)O)C[C@@]1(F)C#CC1CCCC1   0.0
NC[C@@H]1CN(C(F)F)[C@@H](C[C@H](N)O)C[C@]1(F)C#CC1CCCC1    1.6
NC[C@@H]1CN(C(F)F)[C@@H](C[C@@H](N)O)C[C@]1(F)C#CC1CCCC1   0.5

C14H15NO3S2 (±0.9 kcal/mol)

isomer                                      relative enthalpy (kcal/mol)
CS(=O)(=O)c1cccc(C[C@@H]2CSCc3ncoc32)c1     0.0
C=Cc1ccc(S(=O)(=O)Cc2cnsc2)cc1OCC           19.7
CO[C@@H]1c2scnc2CC[C@@H]1S(=O)(=O)c1ccccc1  6.5

C12H20N2O2 (±0.3 kcal/mol)

isomer                                          relative enthalpy (kcal/mol)
CO[C@@H]1CC[C@@](OC)(N(C)C#N)[C@@H]2CC[C@H]21   4.2
CO[C@@H]1CC[C@@](OC)(N(C)C#N)[C@H]2CC[C@H]12    5.6
CO[C@@H]1CC[C@@](OC)(N(C)C#N)[C@H]2CC[C@@H]12   0.0
CO[C@@H]1CC[C@@](OC)(N(C)C#N)[C@@H]2CC[C@@H]21  0.7

C15H21N7O (±0.3 kcal/mol)

isomer                                              relative enthalpy (kcal/mol)
O/N=C/[C@@]12CCCN[C@H](NCn3nc4ccncc4n3)[C@H]1CC2    3.4
O/N=C/[C@@]12CCCN[C@H](NCn3nc4ccncc4n3)[C@@H]1CC2   2.1
O/N=C/[C@@]12CCCN[C@@H](NCn3nc4ccncc4n3)[C@@H]1CC2  0.0
O/N=C/[C@@]12CCCN[C@@H](NCn3nc4ccncc4n3)[C@H]1CC2   2.9

C12H24N2O2S (±0.3 kcal/mol)

isomer                                        relative enthalpy (kcal/mol)
CCOC[C@@]12CSC[C@H]1N(CN)C[C@H](O)[C@@H]2C    1.4
CCOC[C@@]12CSC[C@H]1N(CN)C[C@@H](O)[C@H]2C    0.5
CCOC[C@@]12CSC[C@@H]1N(CN)C[C@@H](O)[C@@H]2C  0.0
CCOC[C@@]12CSC[C@@H]1N(CN)C[C@@H](O)[C@H]2C   2.5

C10H11ClO (±0.2 kcal/mol)

isomer                relative enthalpy (kcal/mol)
C/C=C\OCc1ccc(Cl)cc1  0.3
C/C=C/OCc1ccc(Cl)cc1  0.0

C14H13BrN4O2S2 (±0.3 kcal/mol)

isomer                                           relative enthalpy (kcal/mol)
O=C(Oc1ccc(Br)nc1)[C@@H]1NC[C@H](CSc2cccnn2)S1   0.0
O=C(Oc1ccc(Br)nc1)[C@@H]1NC[C@@H](CSc2cccnn2)S1  1.4